Conformers (calculated, gas phase, atoms numbered as in the SMILES, hydrogens last, ±0.4 kJ/mol)

C[C@@H]([C@@H](C)[C@@]1(Br)CCc2[nH]ccc2C1)[N+](=O)[O-]

conformer	shape	energy above the lowest (kJ/mol)
1	C1-C2-C3-C4 70°; C2-C3-C5-Br6 62°; C1-C2-N15-O16 -62°	0.0
2	C1-C2-C3-C4 -178°; C2-C3-C5-Br6 -45°; C1-C2-N15-O16 -74°	2.5
3	C1-C2-C3-C4 51°; C2-C3-C5-Br6 160°; C1-C2-N15-O16 127°	3.0
4	C1-C2-C3-C4 56°; C2-C3-C5-Br6 -79°; C1-C2-N15-O16 124°	4.3
5	C1-C2-C3-C4 54°; C2-C3-C5-Br6 -79°; C1-C2-N15-O16 -54°	5.6

C[C@](/C(Cl)=N/O)(c1cn([C@](N)(C=O)C(F)F)nn1)c1nnno1

conformer	shape	energy above the lowest (kJ/mol)
1	C1-C2-C3-Cl4 -178°; C3-N5-O6-H27 180°; C1-C2-C7-C8 -140°; C8-N9-C10-N11 9°; N9-C10-N11-H29 -137°; hydrogen bond N11-H···O13 2.17 Å	0.0
2	C1-C2-C3-Cl4 168°; C3-N5-O6-H27 -179°; C1-C2-C7-C8 117°; C8-N9-C10-N11 7°; N9-C10-N11-H29 100°; hydrogen bond N11-H···O13 2.16 Å	0.7
3	C1-C2-C3-Cl4 64°; C3-N5-O6-H27 -180°; C1-C2-C7-C8 -159°; C8-N9-C10-N11 -39°; N9-C10-N11-H29 166°	8.1
4	C1-C2-C3-Cl4 178°; C3-N5-O6-H27 179°; C1-C2-C7-C8 -121°; C8-N9-C10-N11 155°; N9-C10-N11-H29 54°	8.8
5	C1-C2-C3-Cl4 65°; C3-N5-O6-H27 179°; C1-C2-C7-C8 -166°; C8-N9-C10-N11 153°; N9-C10-N11-H29 54°	12.1